Acidities, calculated (gas phase, 298.15 K, machine-learned potential, ±0.02 eV)

CSc1ccc(CN)cc1:

{"ion_formed": "CSc1ccc(C[NH-])cc1", "atom": "N", "deprotonation_enthalpy_ev": 16.824}

CSc1ccc(NC(C)=O)cc1:

{"ion_formed": "CSc1ccc([N-]C(C)=O)cc1", "atom": "N", "deprotonation_enthalpy_ev": 14.921}
{"ion_formed": "[CH2-]C(=O)Nc1ccc(SC)cc1", "atom": "C", "deprotonation_enthalpy_ev": 15.751}

CSc1ccc(OO)cc1:

{"ion_formed": "CSc1ccc(O[O-])cc1", "atom": "O", "deprotonation_enthalpy_ev": 15.140}

CSc1ccc(OS(=O)(=O)O)cc1:

{"ion_formed": "CSc1ccc(OS(=O)(=O)[O-])cc1", "atom": "O", "deprotonation_enthalpy_ev": 13.177}

CSc1ccc(S)cc1:

{"ion_formed": "CSc1ccc([S-])cc1", "atom": "S", "deprotonation_enthalpy_ev": 14.512}

C[Si](C)(C)c1ccc(CC(=O)O)cc1:

{"ion_formed": "C[Si](C)(C)c1ccc(CC(=O)[O-])cc1", "atom": "O", "deprotonation_enthalpy_ev": 14.750}
{"ion_formed": "C[Si](C)(C)c1ccc([CH-]C(=O)O)cc1", "atom": "C", "deprotonation_enthalpy_ev": 15.031}

C[Si](C)(C)c1ccc(O)cc1:

{"ion_formed": "C[Si](C)(C)c1ccc([O-])cc1", "atom": "O", "deprotonation_enthalpy_ev": 14.932}